# Computed enthalpies of homolysis (isolated molecules, 298.15 K, ±0.5 kcal/mol)

## CCc1ccccc1O

bond,radicals formed,enthalpy of homolysis (kcal/mol)
C-H,CCc1c[c]ccc1O + [H] (hydrogen atom),113.4
C-H,CCc1ccc[c]c1O + [H] (hydrogen atom),113.0
C-H,CCc1cc[c]cc1O + [H] (hydrogen atom),112.8
C-H,CCc1[c]cccc1O + [H] (hydrogen atom),112.5
C-O,CCc1[c]cccc1 + [OH] (hydroxyl radical),111.5
C-C,[CH2]C (ethyl radical) + Oc1[c]cccc1,103.0
C-H,[CH2]Cc1ccccc1O + [H] (hydrogen atom),102.1
C-H,C[CH]c1ccccc1O + [H] (hydrogen atom),87.5
O-H,CCc1ccccc1[O] + [H] (hydrogen atom),85.7
C-C,[CH3] (methyl radical) + [CH2]c1ccccc1O,77.7

## CC(C)C1(C(=O)O)CC1

bond,radicals formed,enthalpy of homolysis (kcal/mol)
C-H,CC(C)C1(C(=O)O)[CH]C1 + [H] (hydrogen atom),109.3
O-H,CC(C)C1(C([O])=O)CC1 + [H] (hydrogen atom),108.6
C-O,CC(C)C1([C]=O)CC1 + [OH] (hydroxyl radical),107.6
C-H,[CH2]C(C)C1(C(=O)O)CC1 + [H] (hydrogen atom),102.5
C-C,CC(C)[C]1CC1 + O=[C]O,101.0
C-C,C[CH]C (isopropyl radical) + O=C(O)[C]1CC1,96.4
C-H,C[C](C)C1(C(=O)O)CC1 + [H] (hydrogen atom),96.2
C-C,[CH3] (methyl radical) + C[CH]C1(C(=O)O)CC1,88.0

## CCCC(O)CC(N)=O

bond,radicals formed,enthalpy of homolysis (kcal/mol)
N-H,CCCC(O)CC([NH])=O + [H] (hydrogen atom),112.5
O-H,CCCC([O])CC(N)=O + [H] (hydrogen atom),107.0
C-H,[CH2]CCC(O)CC(N)=O + [H] (hydrogen atom),100.5
C-H,CC[CH]C(O)CC(N)=O + [H] (hydrogen atom),100.0
C-N,CCCC(O)C[C]=O + [NH2] (amino radical),99.5
C-O,CCC[CH]CC(N)=O + [OH] (hydroxyl radical),98.2
C-H,C[CH]CC(O)CC(N)=O + [H] (hydrogen atom),97.8
C-H,CCCC(O)[CH]C(N)=O + [H] (hydrogen atom),95.7
C-H,CCC[C](O)CC(N)=O + [H] (hydrogen atom),92.4
C-C,[CH2]C(O)CCC + N[C]=O,90.2
C-C,[CH2]C (ethyl radical) + [CH2]C(O)CC(N)=O,89.0
C-C,[CH3] (methyl radical) + [CH2]CC(O)CC(N)=O,88.4
C-C,CCC[CH]O + [CH2]C(N)=O,86.0
C-C,[CH2]CC + NC(=O)C[CH]O,85.0